Reaction energies (calculated, isolated molecules, 298.15 K, from a machine-learned potential, ±0.03 eV)

| reaction | type | reaction enthalpy (eV) |
| --- | --- | --- |
| CC(=O)CCc1cccc(-c2ccccc2)c1 + C -> CC(C)=O + CCc1cccc(-c2ccccc2)c1 | exchange of groups with methane | 0.158 |
| CC(=O)CCc1cccc(-c2ccccc2)c1 + O[N+](=O)[O-] -> CC(=O)CCc1ccc([N+](=O)[O-])c(-c2ccccc2)c1 + O | nitration of the aromatic ring with nitric acid | -1.151 |
| CC(=O)CCc1cccc(-c2ccccc2)c1 + ClCl -> CC(=O)CCc1cc(-c2ccccc2)ccc1Cl + Cl | chlorination of the aromatic ring | -1.326 |
| CC(=O)CCc1cccc(-c2ccccc2)c1 + O -> CC(O)(O)CCc1cccc(-c2ccccc2)c1 | hydration of the carbonyl group | -0.230 |
| CC(=O)CCc1cccc(-c2ccccc2)c1 + CO -> COC(C)(O)CCc1cccc(-c2ccccc2)c1 | addition of methanol to the carbonyl group | -0.379 |
| CC(=O)CCc1cccc(-c2ccccc2)c1 + C -> CC=O + CCCc1cccc(-c2ccccc2)c1 | exchange of groups with methane | 0.451 |
| CC(=O)CCc1cccc(-c2ccccc2)c1 + ClCl -> CC(=O)CCc1cccc(-c2ccc(Cl)cc2)c1 + Cl | chlorination of the aromatic ring | -1.263 |
| CC(=O)CCc1cccc(-c2ccccc2)c1 + NO -> CC(CCc1cccc(-c2ccccc2)c1)=NO + O | oxime formation | -0.424 |
| CC(C)(C)c1cc(Br)no1 + O[N+](=O)[O-] -> CC(C)(C)c1onc(Br)c1[N+](=O)[O-] + O | nitration of the aromatic ring with nitric acid | -0.844 |
| CC(C)(C)c1cc(Br)no1 + Cl -> CC(C)(C)c1cc(Cl)no1 + Br | exchange of bromine for chlorine | 0.046 |
| CC(C)(C)c1cc(Br)no1 + ClCl -> CC(C)(C)c1onc(Br)c1Cl + Cl | chlorination of the aromatic ring | -1.013 |
| CC(C)(C)c1cc(Br)no1 + C -> CC + CC(C)c1cc(Br)no1 | exchange of groups with methane | 0.238 |
| CC(C)(C)c1cc(Br)no1 + ClCl -> CC(C)(CCl)c1cc(Br)no1 + Cl | chlorination of a saturated carbon | -1.200 |
| OB(O)C=Cc1ccc(Cl)cc1 + Br -> OB(O)CC(Br)c1ccc(Cl)cc1 | addition of hydrogen bromide to the C=C bond | -0.574 |
| OB(O)C=Cc1ccc(Cl)cc1 + O -> OB(O)CC(O)c1ccc(Cl)cc1 | addition of water to the C=C bond | -0.366 |
| OB(O)C=Cc1ccc(Cl)cc1 + [H][H] -> OB(O)CCc1ccc(Cl)cc1 | hydrogenation of the C=C bond | -1.061 |
| OB(O)C=Cc1ccc(Cl)cc1 + O[N+](=O)[O-] -> O=[N+]([O-])c1cc(Cl)ccc1C=CB(O)O + O | nitration of the aromatic ring with nitric acid | -1.073 |
| OB(O)C=Cc1ccc(Cl)cc1 + C -> C=CB(O)O + Cc1ccc(Cl)cc1 | exchange of groups with methane | 0.358 |
| OB(O)C=Cc1ccc(Cl)cc1 + O -> OB(O)C(O)Cc1ccc(Cl)cc1 | addition of water to the C=C bond | -0.203 |
| OB(O)C=Cc1ccc(Cl)cc1 + ClCl -> OB(O)C=Cc1ccc(Cl)cc1Cl + Cl | chlorination of the aromatic ring | -1.201 |
| OB(O)C=Cc1ccc(Cl)cc1 + ClCl -> OB(O)C=Cc1ccc(Cl)c(Cl)c1 + Cl | chlorination of the aromatic ring | -1.180 |
| C#CCOC(=O)C(C)O + ClCl -> C#CCOC(=O)C(C)(O)Cl + Cl | chlorination of a saturated carbon | -1.384 |
| C#CCOC(=O)C(C)O + O -> C#CCO + CC(O)C(=O)O | hydrolysis of the C(=O)-O bond | 0.135 |
| C#CCOC(=O)C(C)O + [H][H] -> C=CCOC(=O)C(C)O | hydrogenation of the C#C bond to C=C | -1.884 |
| C#CCOC(=O)C(C)O -> C#CCOC(=O)C(C)=O + [H][H] | loss of hydrogen from the alcohol | 0.935 |
| C#CCOC(=O)C(C)O + ClCl -> C#CCOC(=O)C(O)CCl + Cl | chlorination of a saturated carbon | -1.187 |
| C#CCOC(=O)C(C)O -> C#CCOC(=O)C=C + O | loss of water | 0.503 |
| C#CCOC(=O)C(C)O + C -> C#CC + COC(=O)C(C)O | exchange of groups with methane | -0.008 |
| CCCC(=O)COOC + [H][H] -> CCCC(=O)CO + CO | reduction of the peroxide with hydrogen | -3.051 |
| CCCC(=O)COOC + CO -> CCCC(O)(COOC)OC | addition of methanol to the carbonyl group | -0.331 |
| CCCC(=O)COOC + O -> CCCC(O)(O)COOC | hydration of the carbonyl group | -0.197 |
| CCCC(=O)COOC + C#N -> CCCC(O)(C#N)COOC | addition of hydrogen cyanide to the carbonyl group | -0.491 |
| CCCC(=O)COOC + C -> CCC + COOCC(C)=O | exchange of groups with methane | 0.115 |
| CCCC(=O)COOC + CN -> CCCC(COOC)=NC + O | imine formation with methylamine | 0.001 |
| CCCC(=O)COOC + NO -> CCCC(COOC)=NO + O | oxime formation | -0.393 |
| CCCC(=O)COOC + ClCl -> COOCC(=O)CC(C)Cl + Cl | chlorination of a saturated carbon | -1.339 |
| COCCC(=O)Cc1cccs1 + ClCl -> COCCC(=O)Cc1sccc1Cl + Cl | chlorination of the aromatic ring | -1.252 |
| COCCC(=O)Cc1cccs1 + C -> CCc1cccs1 + COCCC=O | exchange of groups with methane | 0.398 |
| COCCC(=O)Cc1cccs1 + O[N+](=O)[O-] -> COCCC(=O)Cc1sccc1[N+](=O)[O-] + O | nitration of the aromatic ring with nitric acid | -1.321 |
| COCCC(=O)Cc1cccs1 + ClCl -> COCC(Cl)C(=O)Cc1cccs1 + Cl | chlorination of a saturated carbon | -1.160 |
| COCCC(=O)Cc1cccs1 + O -> COCCC(O)(O)Cc1cccs1 | hydration of the carbonyl group | -0.407 |
| COCCC(=O)Cc1cccs1 + C#N -> COCCC(O)(C#N)Cc1cccs1 | addition of hydrogen cyanide to the carbonyl group | -0.636 |
| COCCC(=O)Cc1cccs1 + CN -> CN=C(CCOC)Cc1cccs1 + O | imine formation with methylamine | -0.017 |
| COCCC(=O)Cc1cccs1 + [H][H] -> COCCC(O)Cc1cccs1 | hydrogenation of the C=O bond | -0.710 |